**Computed conformers (gas phase, atoms numbered as in the SMILES, hydrogens last, ±0.004 eV)**

COC(=O)[C@H]1SCOc2c(C)nc(C#Cc3nc(F)ns3)nc21:

conformer	shape	ΔE (eV)
1	C1-O2-C3-O4 1°; O2-C3-C5-S6 93°	0.000
2	C1-O2-C3-O4 1°; O2-C3-C5-S6 95°	0.004
3	C1-O2-C3-O4 1°; O2-C3-C5-S6 95°	0.006

COC(=O)[C@H]1SOC[C@@H]1OC(F)(F)F:

conformer	shape	ΔE (eV)
1	C1-O2-C3-O4 2°; O2-C3-C5-S6 71°; C8-C9-O10-C11 148°; C9-O10-C11-F12 -63°	0.000
2	C1-O2-C3-O4 2°; O2-C3-C5-S6 80°; C8-C9-O10-C11 154°; C9-O10-C11-F12 -64°	0.008
3	C1-O2-C3-O4 2°; O2-C3-C5-S6 70°; C8-C9-O10-C11 101°; C9-O10-C11-F12 63°	0.009
4	C1-O2-C3-O4 -2°; O2-C3-C5-S6 -95°; C8-C9-O10-C11 147°; C9-O10-C11-F12 -64°	0.076